## Bonds broken and formed, calculated (gas phase, 298.15 K, bond dissociation enthalpies in kcal/mol, from a machine-learned potential, ±0.5 kcal/mol)

COC(=O)C1CCC(N(C)C)CC1 + hydrogen chloride, Cl -> COC(=O)Cl + dimethylaminocyclohexane, CN(C)C1CCCCC1
Broken: C-C in COC(=O)C1CCC(N(C)C)CC1 92.9, Cl-H in hydrogen chloride, Cl 103.0
Formed: C-Cl in COC(=O)Cl 86.0, C-H in dimethylaminocyclohexane, CN(C)C1CCCCC1 99.1
ΔH = 195.9 - 185.1 = 10.8 kcal/mol

COC1CCC(C=O)CC1 + water, O -> formic acid, O=CO + methoxycyclohexane, COC1CCCCC1
Broken: C-C in COC1CCC(C=O)CC1 82.9, O-H in water, O 118.6
Formed: C-O in formic acid, O=CO 109.2, C-H in methoxycyclohexane, COC1CCCCC1 99.2
ΔH = 201.5 - 208.4 = -6.9 kcal/mol

COC1CCC(Cl)CC1 + hydrogen peroxide, OO -> water, O + COC1(O)CCC(Cl)CC1
Broken: H-C in COC1CCC(Cl)CC1 95.5, O-O in hydrogen peroxide, OO 50.1
Formed: H-O in water, O 118.6, C-O in COC1(O)CCC(Cl)CC1 101.2
ΔH = 145.6 - 219.8 = -74.2 kcal/mol